Conformers (calculated, gas phase, atoms numbered as in the SMILES, hydrogens last, from a machine-learned potential, ±0.004 eV)

O=C(COC(F)(F)F)/N=C\Oc1ccccc1

conformer: shape, energy above the lowest (eV)
1: O1-C2-C3-O4 164°; C2-C3-O4-C5 177°; C3-O4-C5-F6 59°; O1-C2-N9-C10 -105°; N9-C10-O11-C12 -163°, 0.000
2: O1-C2-C3-O4 -164°; C2-C3-O4-C5 -171°; C3-O4-C5-F6 -178°; O1-C2-N9-C10 104°; N9-C10-O11-C12 165°, 0.002
3: O1-C2-C3-O4 -174°; C2-C3-O4-C5 -103°; C3-O4-C5-F6 173°; O1-C2-N9-C10 112°; N9-C10-O11-C12 164°, 0.008
4: O1-C2-C3-O4 179°; C2-C3-O4-C5 159°; C3-O4-C5-F6 57°; O1-C2-N9-C10 110°; N9-C10-O11-C12 -176°, 0.013
5: O1-C2-C3-O4 -166°; C2-C3-O4-C5 -111°; C3-O4-C5-F6 176°; O1-C2-N9-C10 106°; N9-C10-O11-C12 176°, 0.039

O=C(COC(F)(F)F)/N=C/c1ccccc1

1: O1-C2-C3-O4 5°; C2-C3-O4-C5 94°; C3-O4-C5-F6 68°; O1-C2-N9-C10 -36°; N9-C10-C11-C12 179°, 0.000
2: O1-C2-C3-O4 153°; C2-C3-O4-C5 -84°; C3-O4-C5-F6 54°; O1-C2-N9-C10 -54°; N9-C10-C11-C12 -178°, 0.000
3: O1-C2-C3-O4 1°; C2-C3-O4-C5 -179°; C3-O4-C5-F6 60°; O1-C2-N9-C10 -2°; N9-C10-C11-C12 0°, 0.022